Computed conformers of N#CCCC(=O)/C=C/c1cccs1 (isolated molecules, atoms numbered as in the SMILES, hydrogens last, from a machine-learned potential, ±0.1 kcal/mol)

{"conformer": "1", "shape": "C2-C3-C4-C5 -180°; C3-C4-C5-O6 0°; C4-C5-C7-C8 -180°; C7-C8-C9-C10 -180°", "energy_above_the_lowest_kcal_per_mol": 0.00}
{"conformer": "2", "shape": "C2-C3-C4-C5 180°; C3-C4-C5-O6 0°; C4-C5-C7-C8 0°; C7-C8-C9-C10 179°", "energy_above_the_lowest_kcal_per_mol": 0.22}
{"conformer": "3", "shape": "C2-C3-C4-C5 -71°; C3-C4-C5-O6 -10°; C4-C5-C7-C8 -180°; C7-C8-C9-C10 179°", "energy_above_the_lowest_kcal_per_mol": 0.95}
{"conformer": "4", "shape": "C2-C3-C4-C5 180°; C3-C4-C5-O6 0°; C4-C5-C7-C8 180°; C7-C8-C9-C10 0°", "energy_above_the_lowest_kcal_per_mol": 1.22}